Geometry (calculated, isolated molecules, Å, at the energy minimum):

C#CC[C@@H](O)NC(C)=O, C6H9NO2

Rotational constants (GHz): 2.758, 1.045, 0.851

18
C#CC[C@@H](O)NC(C)=O
C 2.342 0.445 2.091
C 2.008 0.886 1.020
C 1.542 1.425 -0.256
C 0.556 0.505 -0.963
O 1.267 -0.595 -1.469
N -0.494 0.110 -0.051
C -1.492 -0.687 -0.521
C -2.483 -1.191 0.494
O -1.576 -0.963 -1.709
H 2.667 0.058 3.024
H 1.064 2.390 -0.085
H 2.385 1.580 -0.926
H 0.081 1.046 -1.782
H 0.624 -1.107 -1.974
H -0.271 0.077 0.931
H -2.457 -2.278 0.495
H -3.478 -0.882 0.184
H -2.285 -0.819 1.496

O[C@@H](S)c1ccc(C(F)(F)F)cc1, C8H7F3OS

Rotational constants (GHz): 1.830, 0.305, 0.288

20
O[C@@H](S)c1ccc(C(F)(F)F)cc1
O 3.142 0.530 0.788
C 2.483 -0.536 0.155
S 2.676 -2.108 1.062
C 1.034 -0.176 -0.034
C 0.458 0.867 0.683
C -0.890 1.168 0.514
C -1.657 0.431 -0.377
C -3.120 0.719 -0.529
F -3.423 1.978 -0.201
F -3.540 0.520 -1.784
F -3.863 -0.077 0.255
C -1.085 -0.611 -1.104
C 0.256 -0.910 -0.930
H 3.986 0.202 1.107
H 2.933 -0.754 -0.817
H 1.866 -1.771 2.073
H 1.066 1.445 1.361
H -1.337 1.981 1.066
H -1.685 -1.176 -1.802
H 0.703 -1.723 -1.486

O=N[C@@H](CCl)B(O)O, C2H5BClNO3

Rotational constants (GHz): 2.550, 1.074, 0.783

13
O=N[C@@H](CCl)B(O)O
O 1.025 2.236 0.314
N 0.228 1.495 0.846
C 0.348 0.087 0.405
C -0.435 -0.795 1.345
Cl 0.342 -0.872 2.953
B -0.114 -0.027 -1.128
O -0.893 -1.081 -1.468
O 0.280 0.871 -2.057
H 1.412 -0.169 0.423
H -1.437 -0.405 1.496
H -0.496 -1.809 0.968
H -1.095 -1.098 -2.407
H 0.833 1.567 -1.688